Heats of reaction (computed, gas phase, 298.15 K, ±2 to 6 kJ/mol):

reaction,ΔH (kJ/mol),Gibbs energy of reaction (kJ/mol)
CCOC(=O)C(O)N(C)C -> CCOC(=O)C(=O)N(C)C + [H][H],31,-12
CCOC(=O)C(O)N(C)C + ClCl -> CCOC(=O)C(O)N(C)CCl + Cl,-121,-119
CCOC(=O)C(O)N(C)C + ClCl -> CC(Cl)OC(=O)C(O)N(C)C + Cl,-126,-123
CCOC(=O)C(O)N(C)C + O -> CCO + CN(C)C(O)C(=O)O,15,11
CCOC(=O)C(O)N(C)C + C -> CC(O)N(C)C + CCOC=O,31,22
C#Cc1ccc(C2CC2)cn1 + ClCl -> C#Cc1ccc(C2(Cl)CC2)cn1 + Cl,-115,-113
C#Cc1ccc(C2CC2)cn1 + ClCl -> C#Cc1cc(Cl)c(C2CC2)cn1 + Cl,-119,-118
C#Cc1ccc(C2CC2)cn1 + [H][H] -> C#Cc1ccc(CCC)cn1,-149,-117
C#Cc1ccc(C2CC2)cn1 + ClCl -> C#Cc1ccc(C2CC2)c(Cl)n1 + Cl,-126,-124
C#Cc1ccc(C2CC2)cn1 + O[N+](=O)[O-] -> C#Cc1ccc(C2CC2)c([N+](=O)[O-])n1 + O,-111,-106
C#Cc1ccc(C2CC2)cn1 + O[N+](=O)[O-] -> C#Cc1cc([N+](=O)[O-])c(C2CC2)cn1 + O,-105,-99
C#Cc1ccc(C2CC2)cn1 + [H][H] -> C=Cc1ccc(C2CC2)cn1,-183,-146
O=C1NC(=O)C(C(F)F)C1CF + ClCl -> O=C1NC(=O)C(Cl)(CF)C1C(F)F + Cl,-93,-89
O=C1NC(=O)C(C(F)F)C1CF + ClCl -> O=C1NC(=O)C(C(F)(F)Cl)C1CF + Cl,-114,-110
O=C1NC(=O)C(C(F)F)C1CF + C -> CC1C(=O)NC(=O)C1C(F)F + CF,22,16
O=C1NC(=O)C(C(F)F)C1CF + C -> CC1C(=O)NC(=O)C1CF + FCF,32,23
C=CC(NC=CCC(C)=O)NC(C)=O + O -> C=CC(NC=CCC(C)(O)O)NC(C)=O,-23,26
C=CC(NC=CCC(C)=O)NC(C)=O + CO -> C=CC(NC=CCC(C)(O)OC)NC(C)=O,-29,25
C=CC(NC=CCC(C)=O)NC(C)=O + [H][H] -> CCC(NC=CCC(C)=O)NC(C)=O,-124,-87
C=CC(NC=CCC(C)=O)NC(C)=O + [H][H] -> C=CC(NC=CCC(C)O)NC(C)=O,-54,-17
C=CC(NC=CCC(C)=O)NC(C)=O + CN -> C=CC(NC=CCC(C)=NC)NC(C)=O + O,1,6
C=CC(NC=CCC(C)=O)NC(C)=O + O -> CC(=O)CC=CNC(NC(C)=O)C(C)O,-65,-18
C=CC(NC=CCC(C)=O)NC(C)=O + C#N -> C=CC(NC=CCC(C)(O)C#N)NC(C)=O,-60,-10
C=CC(NC=CCC(C)=O)NC(C)=O + C=CC=C -> CC(=O)CC=CNC(NC(C)=O)C1CC=CCC1,-176,-115
CCCC=NCCN + ClCl -> CCCC=NCC(N)Cl + Cl,-153,-147
CCCC=NCCN + C -> CCCC=NC + CCN,22,13
CCCC=NCCN + ClCl -> CCC(Cl)C=NCCN + Cl,-128,-124
CCCC=NCCN + [H][H] -> CCCCNCCN,-77,-39
CCCC=NCCN + C -> CCCC=NCC + CN,23,14
CNC1CSNC1(OC)C(F)(F)C=Cc1ncccc1CC(C)C + ClCl -> CNC1CSNC1(OC)C(F)(F)C=Cc1nccc(Cl)c1CC(C)C + Cl,-106,-101
CNC1CSNC1(OC)C(F)(F)C=Cc1ncccc1CC(C)C + ClCl -> CNC1CSNC1(OC)C(F)(F)C=Cc1ncc(Cl)cc1CC(C)C + Cl,-109,-107
CNC1CSNC1(OC)C(F)(F)C=Cc1ncccc1CC(C)C + [H][H] -> CNC1CSNC1(OC)C(F)(F)CCc1ncccc1CC(C)C,-102,-66
CNC1CSNC1(OC)C(F)(F)C=Cc1ncccc1CC(C)C + O -> CNC1CSNC1(OC)C(F)(F)CC(O)c1ncccc1CC(C)C,-33,15
CNC1CSNC1(OC)C(F)(F)C=Cc1ncccc1CC(C)C + C -> CC=Cc1ncccc1CC(C)C + CNC1CSNC1(OC)C(F)F,33,12
CNC1CSNC1(OC)C(F)(F)C=Cc1ncccc1CC(C)C + ClCl -> CNC1CSNC1(OCCl)C(F)(F)C=Cc1ncccc1CC(C)C + Cl,-112,-109
CNC1CSNC1(OC)C(F)(F)C=Cc1ncccc1CC(C)C + O[N+](=O)[O-] -> CNC1CSNC1(OC)C(F)(F)C=Cc1nc([N+](=O)[O-])ccc1CC(C)C + O,-119,-113
CNC1CSNC1(OC)C(F)(F)C=Cc1ncccc1CC(C)C + BrBr -> CNC1CSNC1(OC)C(F)(F)C(Br)C(Br)c1ncccc1CC(C)C,-59,-6